## Conformers of C=C[C@@H](C[C@@H](C=C)C(=O)O)C(F)(F)F, computed (isolated molecules, atoms numbered as in the SMILES, hydrogens last, ±0.4 kJ/mol)

conformer	shape	relative energy (kJ/mol)
1	C1-C2-C3-C4 117°; C2-C3-C4-C5 -58°; C3-C4-C5-C6 174°; C4-C5-C6-C7 5°; C4-C5-C8-O9 -14°	0.00
2	C1-C2-C3-C4 122°; C2-C3-C4-C5 -61°; C3-C4-C5-C6 -50°; C4-C5-C6-C7 -101°; C4-C5-C8-O9 35°	6.80
3	C1-C2-C3-C4 122°; C2-C3-C4-C5 -149°; C3-C4-C5-C6 68°; C4-C5-C6-C7 9°; C4-C5-C8-O9 -12°	7.76
4	C1-C2-C3-C4 -111°; C2-C3-C4-C5 -162°; C3-C4-C5-C6 58°; C4-C5-C6-C7 -121°; C4-C5-C8-O9 -38°	12.10
5	C1-C2-C3-C4 106°; C2-C3-C4-C5 49°; C3-C4-C5-C6 167°; C4-C5-C6-C7 -123°; C4-C5-C8-O9 127°	12.58